Vibrations (computed, gas phase, harmonic)

**FC(F)C[C@@H](Cl)c1ccc(Cl)cc1, C9H8Cl2F2**

Vibrational wavenumbers, cm⁻¹: 26, 46, 57, 84, 125, 171, 179, 238, 314, 329, 359, 414, 440, 486, 501, 541, 577, 638, 686, 706, 739, 840, 846, 852, 900, 964, 983, 1035, 1041, 1101, 1115, 1123, 1130, 1154, 1199, 1225, 1235, 1269, 1298, 1318, 1339, 1382, 1410, 1440, 1450, 1470, 1533, 1624, 1648, 3062, 3110, 3122, 3132, 3184, 3188, 3215, 3216
Zero-point energy: 95.5 kcal/mol
Entropy at 298.15 K (vibrations below 60 cm^-1 counted as 60): 470.3 J/(mol K)
Rotational constants (GHz): 1.384, 0.238, 0.229

**CC[C@@H]1C[C@@H]1/C=C/C(C)=O, C9H14O**

Vibrational wavenumbers, cm⁻¹: 40, 57, 108, 126, 146, 158, 205, 231, 299, 321, 339, 434, 480, 522, 573, 597, 746, 800, 821, 848, 851, 890, 938, 977, 1002, 1016, 1028, 1047, 1058, 1062, 1115, 1141, 1187, 1204, 1241, 1272, 1288, 1299, 1329, 1345, 1396, 1406, 1418, 1437, 1480, 1489, 1499, 1502, 1506, 1516, 1686, 1730, 3036, 3039, 3046, 3072, 3112, 3117, 3118, 3139, 3150, 3161, 3164, 3172, 3176, 3234
Zero-point energy: 131.4 kcal/mol
Entropy at 298.15 K (vibrations below 60 cm^-1 counted as 60): 439.3 J/(mol K)
Rotational constants (GHz): 2.230, 0.638, 0.567

**CC[C@@H]1C[C@H]1/C=C\C(C)=O, C9H14O**

Vibrational wavenumbers, cm⁻¹: 26, 35, 103, 109, 122, 161, 205, 248, 292, 314, 370, 429, 457, 490, 613, 693, 744, 783, 812, 824, 883, 906, 940, 968, 994, 1007, 1034, 1045, 1060, 1076, 1122, 1131, 1170, 1210, 1214, 1224, 1282, 1298, 1325, 1349, 1390, 1417, 1432, 1470, 1480, 1485, 1492, 1503, 1507, 1515, 1660, 1744, 3029, 3036, 3043, 3067, 3111, 3112, 3119, 3123, 3138, 3143, 3166, 3173, 3223, 3233
Zero-point energy: 131.3 kcal/mol
Entropy at 298.15 K (vibrations below 60 cm^-1 counted as 60): 440.6 J/(mol K)
Rotational constants (GHz): 2.295, 0.681, 0.587

**FC/C=C\OCC(F)F, C5H7F3O**

Vibrational wavenumbers, cm⁻¹: 26, 43, 62, 97, 186, 242, 295, 343, 431, 488, 544, 574, 697, 760, 912, 945, 966, 997, 1041, 1119, 1132, 1149, 1168, 1194, 1259, 1288, 1319, 1355, 1390, 1409, 1449, 1460, 1497, 1521, 1728, 3053, 3068, 3114, 3134, 3140, 3180, 3212
Zero-point energy: 75.8 kcal/mol
Entropy at 298.15 K (vibrations below 60 cm^-1 counted as 60): 410.9 J/(mol K)
Rotational constants (GHz): 3.653, 0.642, 0.616